# Bonds broken and formed, calculated (gas phase, 298.15 K, bond dissociation enthalpies in kcal/mol, from a machine-learned potential, ±0.6 kcal/mol)

CC(C)c1nc(Br)cc(S(C)(=O)=O)n1 + methane, C -> Cc1nc(Br)cc(S(C)(=O)=O)n1 + propane, CCC
Broken: C-C in CC(C)c1nc(Br)cc(S(C)(=O)=O)n1 103.3, C-H in methane, C 104.7
Formed: C-C in Cc1nc(Br)cc(S(C)(=O)=O)n1 105.1, C-H in propane, CCC 98.4
ΔH = 208.0 - 203.5 = 4.5 kcal/mol

C#CCc1ccc(OC)cc1 + chloromethane, CCl -> ethylacetylene, C#CCC + COc1ccc(Cl)cc1
Broken: C-C in C#CCc1ccc(OC)cc1 91.3, C-Cl in chloromethane, CCl 83.6
Formed: C-C in ethylacetylene, C#CCC 78.9, C-Cl in COc1ccc(Cl)cc1 97.5
ΔH = 174.9 - 176.4 = -1.5 kcal/mol

O=C(Nc1nnns1)Nc1nnccc1CCO + chloromethane, CCl -> methane, C + O=C(Nc1nnns1)Nc1nnc(Cl)cc1CCO
Broken: H-C in O=C(Nc1nnns1)Nc1nnccc1CCO 110.4, C-Cl in chloromethane, CCl 83.6
Formed: H-C in methane, C 104.7, C-Cl in O=C(Nc1nnns1)Nc1nnc(Cl)cc1CCO 93.5
ΔH = 194.0 - 198.2 = -4.2 kcal/mol